**Reaction enthalpies from bond strengths, calculated (isolated molecules, 298.15 K, bond dissociation enthalpies in kcal/mol, machine-learned potential, ±0.6 kcal/mol)**

N#CCNC(=O)C(N)Cc1ccccc1 + N -> N#CN + CNC(=O)C(N)Cc1ccccc1; broken C-C in N#CCNC(=O)C(N)Cc1ccccc1 110.6, N-H in N 107.2; formed C-N in N#CN 116.9, C-H in CNC(=O)C(N)Cc1ccccc1 93.1; ΔH 217.8 - 210.0 = 7.8 kcal/mol

N#CCNC(=O)C(N)S + C -> CC(=O)NCC#N + NCS; broken C-C in N#CCNC(=O)C(N)S 80.5, C-H in C 104.7; formed C-C in CC(=O)NCC#N 89.9, C-H in NCS 90.2; ΔH 185.2 - 180.1 = 5.1 kcal/mol

N#CCNC(=O)C(N)c1ccccc1 + F -> N#CCNC(=O)C(N)F + c1ccccc1; broken C-C in N#CCNC(=O)C(N)c1ccccc1 89.8, F-H in F 136.3; formed C-F in N#CCNC(=O)C(N)F 103.2, C-H in c1ccccc1 112.6; ΔH 226.1 - 215.8 = 10.3 kcal/mol

NC(=O)C(N)C(=O)NCC(F)(F)F + Br -> NC(Br)C(=O)NCC(F)(F)F + NC=O; broken C-C in NC(=O)C(N)C(=O)NCC(F)(F)F 79.8, Br-H in Br 87.2; formed C-Br in NC(Br)C(=O)NCC(F)(F)F 59.3, C-H in NC=O 93.8; ΔH 167.0 - 153.1 = 13.9 kcal/mol